# Proton affinities, calculated (gas phase, 298.15 K, ±0.02 eV)

## CCC1CCCC(C(C)=O)N1

{"ion_formed": "CCC1CCCC(C(C)=O)[NH2+]1", "atom": "N", "proton_affinity_ev": 10.062}

## O=Cc1cocc1Cc1ccccc1

{"ion_formed": "[OH+]=Cc1cocc1Cc1ccccc1", "atom": "O", "proton_affinity_ev": 9.096}

## NC(=O)c1cc(N)ccn1

{"ion_formed": "NC(=O)c1cc(N)cc[nH+]1", "atom": "N", "proton_affinity_ev": 9.981}
{"ion_formed": "NC(=[OH+])c1cc(N)ccn1", "atom": "O", "proton_affinity_ev": 9.493}
{"ion_formed": "NC(=O)c1cc([NH3+])ccn1", "atom": "N", "proton_affinity_ev": 8.624}

## CN(C)CNC(=O)NCC#N

{"ion_formed": "C[NH+](C)CNC(=O)NCC#N", "atom": "N", "proton_affinity_ev": 9.971}

## O=C(O)c1cc2ccc(CO)cc2o1

{"ion_formed": "OCc1ccc2cc(C(O)=[OH+])oc2c1", "atom": "O", "proton_affinity_ev": 8.900}
{"ion_formed": "O=C(O)c1cc2ccc(C[OH2+])cc2o1", "atom": "O", "proton_affinity_ev": 8.243}

## CC(C)N1CCC(CN)CC1=O

{"ion_formed": "CC(C)N1CCC(C[NH3+])CC1=O", "atom": "N", "proton_affinity_ev": 9.906}
{"ion_formed": "CC(C)N1CCC(CN)CC1=[OH+]", "atom": "O", "proton_affinity_ev": 9.844}

## Sc1c[nH]c2cc(Br)ccc12

{"ion_formed": "[SH2+]c1c[nH]c2cc(Br)ccc12", "atom": "S", "proton_affinity_ev": 8.368}

## C[Si](C)(C)CBCN

{"ion_formed": "C[Si](C)(C)CBC[NH3+]", "atom": "N", "proton_affinity_ev": 9.782}